## Conformers, computed (gas phase, atoms numbered as in the SMILES, hydrogens last, from a machine-learned potential, ±0.4 kJ/mol)

### CS[C@@H](Br)CCNC(C)=O

conformer	shape	relative energy (kJ/mol)
1	C1-S2-C3-Br4 66°; S2-C3-C5-C6 -178°; C3-C5-C6-N7 -51°; C5-C6-N7-C8 -78°; C6-N7-C8-C9 -179°	0.00
2	C1-S2-C3-Br4 64°; S2-C3-C5-C6 57°; C3-C5-C6-N7 52°; C5-C6-N7-C8 78°; C6-N7-C8-C9 180°	3.45
3	C1-S2-C3-Br4 -70°; S2-C3-C5-C6 53°; C3-C5-C6-N7 54°; C5-C6-N7-C8 78°; C6-N7-C8-C9 -179°	3.97
4	C1-S2-C3-Br4 66°; S2-C3-C5-C6 176°; C3-C5-C6-N7 -170°; C5-C6-N7-C8 77°; C6-N7-C8-C9 -178°	4.29
5	C1-S2-C3-Br4 -68°; S2-C3-C5-C6 60°; C3-C5-C6-N7 -80°; C5-C6-N7-C8 -80°; C6-N7-C8-C9 175°	4.61

### CC(C)[C@@H](C[C@@H]1C[C@@H]([N+](=O)[O-])[C@H]1Cl)O[C@@H](N)C(F)(F)F

conformer	shape	relative energy (kJ/mol)
1	C1-C2-C4-C5 67°; C2-C4-C5-C6 -173°; C4-C5-C6-C7 174°; C7-C8-N9-O10 23°; C2-C4-O14-C15 68°	0.00
2	C1-C2-C4-C5 67°; C2-C4-C5-C6 175°; C4-C5-C6-C7 166°; C7-C8-N9-O10 174°; C2-C4-O14-C15 89°	1.68
3	C1-C2-C4-C5 -173°; C2-C4-C5-C6 174°; C4-C5-C6-C7 170°; C7-C8-N9-O10 173°; C2-C4-O14-C15 105°	3.66
4	C1-C2-C4-C5 -179°; C2-C4-C5-C6 45°; C4-C5-C6-C7 160°; C7-C8-N9-O10 -8°; C2-C4-O14-C15 163°	4.23
5	C1-C2-C4-C5 178°; C2-C4-C5-C6 -58°; C4-C5-C6-C7 -69°; C7-C8-N9-O10 173°; C2-C4-O14-C15 120°	8.16

### CC(C)[C@@H](C[C@@H]1C[C@H]([N+](=O)[O-])[C@H]1Cl)O[C@H](N)C(F)(F)F

conformer	shape	relative energy (kJ/mol)
1	C1-C2-C4-C5 56°; C2-C4-C5-C6 51°; C4-C5-C6-C7 169°; C7-C8-N9-O10 124°; C2-C4-O14-C15 146°	0.00
2	C1-C2-C4-C5 -179°; C2-C4-C5-C6 61°; C4-C5-C6-C7 -87°; C7-C8-N9-O10 -58°; C2-C4-O14-C15 149°	0.68
3	C1-C2-C4-C5 69°; C2-C4-C5-C6 -172°; C4-C5-C6-C7 177°; C7-C8-N9-O10 117°; C2-C4-O14-C15 108°	0.76
4	C1-C2-C4-C5 178°; C2-C4-C5-C6 -100°; C4-C5-C6-C7 -71°; C7-C8-N9-O10 121°; C2-C4-O14-C15 156°	7.56
5	C1-C2-C4-C5 -168°; C2-C4-C5-C6 -160°; C4-C5-C6-C7 -176°; C7-C8-N9-O10 122°; C2-C4-O14-C15 89°	12.69